# Computed reaction enthalpies from bond strengths (gas phase, 298.15 K, bond dissociation enthalpies in kcal/mol, machine-learned potential, ±0.6 kcal/mol)

O=C1CC(S)CCN1C(F)(F)F + Cl -> O=C1CC(S)CC(Cl)N1C(F)(F)F + [H][H]: ΔH 13.6 kcal/mol
  broken: C-H in O=C1CC(S)CCN1C(F)(F)F 93.8, Cl-H in Cl 103.0
  formed: C-Cl in O=C1CC(S)CC(Cl)N1C(F)(F)F 79.1, H-H in [H][H] 104.1